# Electron affinities of radicals, calculated (isolated molecules, 298.15 K, ±2 kJ/mol)

radical: anion, electron affinity (kJ/mol)
[N-]=[N+]=Cc1ccc(C[NH])cc1: [N-]=[N+]=Cc1ccc(C[NH-])cc1, 110